Isomers of C14H27N2OP, calculated (isolated molecules, 298.15 K, machine-learned potential, ±0.3 kcal/mol)

isomer: enthalpy above the lowest of these (kcal/mol)
CP(C)[C@H]1CCCCC[C@@H]1NC(=O)N1CCCC1: 0.5
CP(C)[C@H]1CCCCC[C@H]1NC(=O)N1CCCC1: 0.0